Distorted molecules, computed positions (Å) and forces (eV/Å, ±0.009). Atoms in the order of the SMILES, hydrogens last

# O=P(O)(O)Oc1cccc(CF)c1

Energy above the relaxed shape: 8.381 eV

atom	x (Å)	y (Å)	z (Å)	Fx (eV/Å)	Fy (eV/Å)	Fz (eV/Å)
O1	1.700	-0.382	2.617	-5.070	2.323	0.362
P2	0.258	0.279	2.745	5.479	-11.190	8.290
O3	0.164	1.113	4.104	-21.362	-3.416	-7.248
O4	-1.063	-0.951	2.867	4.820	0.097	0.484
O5	-0.252	1.035	1.713	-4.991	6.552	-9.866
C6	-0.492	0.586	0.250	4.873	0.522	3.409
C7	-1.620	0.909	-0.355	-4.047	-0.648	1.674
C8	-1.974	0.372	-1.626	0.809	3.425	7.017
C9	-0.966	-0.174	-2.126	6.161	-4.349	-9.653
C10	0.308	-0.343	-1.596	4.561	0.567	0.362
C11	1.574	-0.808	-2.489	-4.515	0.658	-1.456
F12	1.450	-0.849	-3.927	-0.740	-0.472	1.992
C13	0.721	0.065	-0.238	-11.862	-0.596	-7.891
H14	0.889	1.213	4.297	21.618	3.275	6.637
H15	-0.496	-1.802	3.036	-1.738	2.206	-0.354
H16	-2.383	1.138	0.396	-0.057	0.655	-0.618
H17	-2.877	0.487	-1.943	-5.108	0.647	-2.340
H18	-0.971	-0.402	-3.431	-0.065	0.175	4.052
H19	2.373	-0.217	-2.404	2.700	2.766	0.964
H20	1.807	-1.701	-2.060	0.692	-3.057	0.220
H21	1.531	0.101	0.203	7.844	-0.142	3.962

# O=C(O)C[C@@H]1C=CCC[C@@H]1[C@@H]1CO1

Energy above the relaxed shape: 9.128 eV

atom	x (Å)	y (Å)	z (Å)	Fx (eV/Å)	Fy (eV/Å)	Fz (eV/Å)
O1	1.871	1.238	-2.188	-2.428	-2.982	0.539
C2	1.297	0.130	-2.292	4.324	2.213	-3.961
O3	1.021	-0.279	-3.648	-5.272	-24.875	24.082
C4	1.246	-1.017	-1.287	-11.417	8.358	-0.924
C5	1.080	-0.258	0.002	2.822	-0.417	5.851
C6	0.925	-1.295	1.227	4.542	-3.700	-4.728
C7	0.194	-1.319	2.287	-2.001	0.370	2.609
C8	-0.641	-0.145	2.669	-0.497	1.449	2.975
C9	-0.358	1.028	1.806	10.684	-6.084	-1.225
C10	-0.016	0.782	0.352	-2.867	-4.668	-3.321
C11	-1.346	0.249	-0.282	1.807	-1.861	3.540
C12	-1.889	0.658	-1.514	2.371	3.481	-1.443
O13	-2.334	1.230	-0.250	-1.344	-0.115	-0.796
H14	1.122	0.250	-4.114	4.901	24.899	-21.116
H15	0.193	-1.358	-1.602	1.746	-0.943	0.674
H16	1.974	-1.579	-1.336	6.937	-5.808	-0.590
H17	2.174	0.234	0.192	-2.458	-0.842	-0.278
H18	1.623	-2.407	1.018	-1.974	3.385	0.631
H19	0.208	-2.141	3.006	0.117	0.086	-0.500
H20	-0.409	0.166	3.921	-0.818	-0.919	-3.682
H21	-1.745	-0.177	2.538	0.485	-1.207	0.705
H22	0.644	1.437	1.932	0.077	0.612	1.843
H23	-0.960	1.691	1.773	-7.786	8.320	0.316
H24	0.063	1.540	-0.337	0.946	3.096	-0.348
H25	-1.657	-0.720	0.192	0.060	0.652	-0.811
H26	-2.449	-0.072	-2.021	-1.215	-0.149	-0.843
H27	-1.245	1.503	-2.081	-1.745	-2.352	0.801

# O=CC/C=C/c1ccc(Cl)cc1

Energy above the relaxed shape: 1.498 eV

atom	x (Å)	y (Å)	z (Å)	Fx (eV/Å)	Fy (eV/Å)	Fz (eV/Å)
O1	-2.383	-3.147	-0.968	0.683	-0.654	-0.402
C2	-1.299	-3.705	-0.984	-1.344	0.258	1.093
C3	-0.025	-2.986	-0.805	0.137	-2.039	-4.625
C4	-0.151	-1.614	-0.719	0.330	7.337	1.490
C5	0.531	-0.794	0.221	-2.905	-2.287	-3.471
C6	0.371	0.633	0.330	2.766	-0.068	2.612
C7	-0.627	1.382	-0.149	-4.172	2.278	-3.451
C8	-0.704	2.801	-0.023	-1.474	-0.338	-1.092
C9	0.248	3.459	0.719	-1.985	0.102	-0.963
Cl10	0.131	5.117	0.942	0.051	1.469	0.155
C11	1.163	2.730	1.348	4.913	-2.055	2.792
C12	1.299	1.328	1.180	-1.224	0.796	-0.742
H13	-1.200	-4.793	-0.985	-0.242	-0.362	-0.368
H14	0.546	-3.200	-1.793	-0.691	0.001	1.063
H15	0.569	-3.436	-0.123	1.726	-1.423	2.544
H16	-0.822	-1.076	-1.492	1.131	-1.036	1.411
H17	1.142	-1.289	0.917	0.891	-0.459	0.889
H18	-1.473	0.985	-0.843	1.670	0.238	1.488
H19	-1.537	3.423	-0.513	1.354	-1.336	0.783
H20	1.975	3.213	2.010	-1.590	-0.596	-1.109
H21	2.072	0.777	1.703	-0.026	0.175	-0.097